Bond strengths, computed (gas phase, 298.15 K, from a machine-learned potential, ±0.03 eV):

**Cc1cnc(NC(=O)N(N)c2noc(C(=O)O)n2)cc1C(F)F**

bond: radicals formed, bond dissociation enthalpy (eV)
N-N: Cc1cnc(NC(=O)[N]c2noc(C(=O)O)n2)cc1C(F)F + [NH2] (amino radical), 2.885
C-N: Cc1cnc(N[C]=O)cc1C(F)F + N[N]c1noc(C(=O)O)n1, 2.992
C-N: Cc1cnc(NC(=O)[N]N)cc1C(F)F + O=C(O)c1n[c]no1, 3.652
N-H: Cc1cnc(NC(=O)N([NH])c2noc(C(=O)O)n2)cc1C(F)F + [H] (hydrogen atom), 3.757
C-N: Cc1cnc([NH])cc1C(F)F + NN([C]=O)c1noc(C(=O)O)n1, 3.860
C-H: [CH2]c1cnc(NC(=O)N(N)c2noc(C(=O)O)n2)cc1C(F)F + [H] (hydrogen atom), 3.913
C-H: Cc1cnc(NC(=O)N(N)c2noc(C(=O)O)n2)cc1[C](F)F + [H] (hydrogen atom), 4.098
N-H: Cc1cnc([N]C(=O)N(N)c2noc(C(=O)O)n2)cc1C(F)F + [H] (hydrogen atom), 4.504
C-C: Cc1[c]cc(NC(=O)N(N)c2noc(C(=O)O)n2)nc1 + F[CH]F, 4.533
C-C: Cc1cnc(NC(=O)N(N)c2n[c]on2)cc1C(F)F + O=[C]O, 4.546
C-C: [CH3] (methyl radical) + NN(C(=O)Nc1cc(C(F)F)[c]cn1)c1noc(C(=O)O)n1, 4.612
C-H: Cc1[c]nc(NC(=O)N(N)c2noc(C(=O)O)n2)cc1C(F)F + [H] (hydrogen atom), 4.697
C-F: Cc1cnc(NC(=O)N(N)c2noc(C(=O)O)n2)cc1[CH]F + [F] (fluorine atom), 4.705
C-O: Cc1cnc(NC(=O)N(N)c2noc([C]=O)n2)cc1C(F)F + [OH] (hydroxyl radical), 4.775
C-N: Cc1cn[c]cc1C(F)F + [NH]C(=O)N(N)c1noc(C(=O)O)n1, 4.860
O-H: Cc1cnc(NC(=O)N(N)c2noc(C([O])=O)n2)cc1C(F)F + [H] (hydrogen atom), 4.868
C-H: Cc1cnc(NC(=O)N(N)c2noc(C(=O)O)n2)[c]c1C(F)F + [H] (hydrogen atom), 4.943

**Cc1cnc(NN)c(S(N)(=O)=O)c1P(C)CC=NO**

C-P: C[P]c1c(C)cnc(NN)c1S(N)(=O)=O + [CH2]C=NO, 2.378
N-N: Cc1cnc([NH])c(S(N)(=O)=O)c1P(C)CC=NO + [NH2] (amino radical), 2.669
N-O: Cc1cnc(NN)c(S(N)(=O)=O)c1P(C)CC=[N] + [OH] (hydroxyl radical), 2.711
C-P: Cc1cnc(NN)c(S(N)(=O)=O)c1[P]CC=NO + [CH3] (methyl radical), 2.930
N-S: Cc1cnc(NN)c([S](=O)=O)c1P(C)CC=NO + [NH2] (amino radical), 3.198
C-S: Cc1cnc(NN)[c]c1P(C)CC=NO + N[S](=O)=O, 3.316
C-P: Cc1[c]c(S(N)(=O)=O)c(NN)nc1 + C[P]CC=NO, 3.395
N-H: Cc1cnc([N]N)c(S(N)(=O)=O)c1P(C)CC=NO + [H] (hydrogen atom), 3.433
N-H: Cc1cnc(N[NH])c(S(N)(=O)=O)c1P(C)CC=NO + [H] (hydrogen atom), 3.497
C-H: Cc1cnc(NN)c(S(N)(=O)=O)c1P(C)[CH]C=NO + [H] (hydrogen atom), 3.644
O-H: Cc1cnc(NN)c(S(N)(=O)=O)c1P(C)CC=N[O] + [H] (hydrogen atom), 3.660
C-N: Cc1cn[c]c(S(N)(=O)=O)c1P(C)CC=NO + [NH]N, 3.741
C-H: [CH2]c1cnc(NN)c(S(N)(=O)=O)c1P(C)CC=NO + [H] (hydrogen atom), 3.886
C-C: [CH2]P(C)c1c(C)cnc(NN)c1S(N)(=O)=O + [CH]=NO, 3.950
C-H: [CH2]P(CC=NO)c1c(C)cnc(NN)c1S(N)(=O)=O + [H] (hydrogen atom), 4.134
C-C: [CH3] (methyl radical) + CP(CC=NO)c1[c]cnc(NN)c1S(N)(=O)=O, 4.229
C-H: Cc1cnc(NN)c(S(N)(=O)=O)c1P(C)C[C]=NO + [H] (hydrogen atom), 4.505
C-H: Cc1[c]nc(NN)c(S(N)(=O)=O)c1P(C)CC=NO + [H] (hydrogen atom), 4.602
N-H: Cc1cnc(NN)c(S([NH])(=O)=O)c1P(C)CC=NO + [H] (hydrogen atom), 4.642